Conformers (computed, gas phase, atoms numbered as in the SMILES, hydrogens last, machine-learned potential, ±0.1 kcal/mol)

NC(=O)C[C@@H](N)CF

conformer,shape,energy above the lowest (kcal/mol)
1,H9-N1-C2-O3 178°; N1-C2-C4-C5 -35°; C2-C4-C5-N6 71°; C4-C5-N6-H14 179°; C4-C5-C7-F8 -179°; hydrogen bond N1-H···N6 2.06 Å,0.00
2,H9-N1-C2-O3 7°; N1-C2-C4-C5 51°; C2-C4-C5-N6 -69°; C4-C5-N6-H14 -71°; C4-C5-C7-F8 176°; hydrogen bond N1-H···N6 2.09 Å,0.10
3,H9-N1-C2-O3 -6°; N1-C2-C4-C5 -170°; C2-C4-C5-N6 64°; C4-C5-N6-H14 -71°; C4-C5-C7-F8 178°,0.87
4,H9-N1-C2-O3 1°; N1-C2-C4-C5 -171°; C2-C4-C5-N6 -62°; C4-C5-N6-H14 -174°; C4-C5-C7-F8 59°; hydrogen bond N6-H···O3 2.20 Å,1.33
5,H9-N1-C2-O3 168°; N1-C2-C4-C5 92°; C2-C4-C5-N6 -60°; C4-C5-N6-H14 -172°; C4-C5-C7-F8 177°,1.73

C#C[C@@H](NC)NCSc1nc(CN)n[nH]1

conformer,shape,energy above the lowest (kcal/mol)
1,C2-C3-N4-C5 -174°; C2-C3-N6-C7 58°; C3-N6-C7-S8 59°; N6-C7-S8-C9 66°; C7-S8-C9-N10 -17°; hydrogen bond N6-H···N10 2.22 Å,0.00
2,C2-C3-N4-C5 -66°; C2-C3-N6-C7 70°; C3-N6-C7-S8 74°; N6-C7-S8-C9 -87°; C7-S8-C9-N10 -26°,0.77
3,C2-C3-N4-C5 -68°; C2-C3-N6-C7 165°; C3-N6-C7-S8 -70°; N6-C7-S8-C9 103°; C7-S8-C9-N10 -58°,1.14
4,C2-C3-N4-C5 -70°; C2-C3-N6-C7 -42°; C3-N6-C7-S8 -96°; N6-C7-S8-C9 107°; C7-S8-C9-N10 122°; hydrogen bond N15-H···N4 1.91 Å,1.94
5,C2-C3-N4-C5 54°; C2-C3-N6-C7 -178°; C3-N6-C7-S8 177°; N6-C7-S8-C9 65°; C7-S8-C9-N10 152°; hydrogen bond N15-H···N6 2.15 Å,2.51

C=C(C)C[C@@H](CC=O)c1ccc(C#N)cc1

conformer,shape,energy above the lowest (kcal/mol)
1,C1-C2-C4-C5 -117°; C2-C4-C5-C6 64°; C4-C5-C6-C7 -163°; C5-C6-C7-O8 10°; C4-C5-C9-C10 126°,0.00
2,C1-C2-C4-C5 122°; C2-C4-C5-C6 -179°; C4-C5-C6-C7 -165°; C5-C6-C7-O8 10°; C4-C5-C9-C10 127°,0.11
3,C1-C2-C4-C5 113°; C2-C4-C5-C6 174°; C4-C5-C6-C7 -73°; C5-C6-C7-O8 -6°; C4-C5-C9-C10 115°,0.21
4,C1-C2-C4-C5 -115°; C2-C4-C5-C6 54°; C4-C5-C6-C7 58°; C5-C6-C7-O8 -2°; C4-C5-C9-C10 138°,1.25
5,C1-C2-C4-C5 112°; C2-C4-C5-C6 177°; C4-C5-C6-C7 -66°; C5-C6-C7-O8 124°; C4-C5-C9-C10 112°,1.46